**Electron affinities of radicals (calculated, gas phase, 298.15 K, ±0.02 eV)**

radical	anion	electron affinity (eV)
CC#CN(C([O])=O)C(F)(F)F	CC#CN(C(=O)[O-])C(F)(F)F	4.329